**Bond lengths and angles (computed, gas phase, atoms numbered as in the SMILES, hydrogens last)**

**c1nc(N[C@@]23CCCC[C@@H]2CC3)co1**

bond,length (Å)
C1:N2,1.290
N2:C3,1.390
C3-N4,1.381
N4-C5,1.449
C5-C6,1.533
C6-C7,1.523
C7-C8,1.524
C8-C9,1.526
C9-C10,1.518
C10-C11,1.545
C11-C12,1.545
C3:C13,1.358
C13:O14,1.381
O14:C1,1.339
C10-C5,1.548
C12-C5,1.555
C1-H15,1.075
N4-H16,1.009
C6-H17,1.093
C6-H18,1.090
C7-H19,1.093
C7-H20,1.091
C8-H21,1.094
C8-H22,1.090
C9-H23,1.093
C9-H24,1.093
C10-H25,1.094
C11-H26,1.087
C11-H27,1.089
C12-H28,1.088
C12-H29,1.090
C13-H30,1.071

angle,value (degrees)
N2-C1-O14,115.4
C1-N2-C3,104.1
N2-C3-N4,119.3
N2-C3-C13,108.9
N4-C3-C13,131.7
C3-N4-C5,118.9
N4-C5-C6,110.1
N4-C5-C10,114.0
N4-C5-C12,119.8
C6-C5-C10,111.7
C6-C5-C12,111.7
C10-C5-C12,87.7
C5-C6-C7,112.3
C6-C7-C8,110.0

**c1nc(N[C@@]23CCCC[C@H]2CC3)co1**

bond,length (Å)
C1:N2,1.291
N2:C3,1.390
C3-N4,1.379
N4-C5,1.461
C5-C6,1.520
C6-C7,1.541
C7-C8,1.541
C8-C9,1.542
C9-C10,1.509
C10-C11,1.541
C11-C12,1.559
C3:C13,1.358
C13:O14,1.382
O14:C1,1.338
C10-C5,1.533
C12-C5,1.554
C1-H15,1.075
N4-H16,1.007
C6-H17,1.091
C6-H18,1.092
C7-H19,1.091
C7-H20,1.093
C8-H21,1.091
C8-H22,1.094
C9-H23,1.091
C9-H24,1.093
C10-H25,1.096
C11-H26,1.087
C11-H27,1.086
C12-H28,1.087
C12-H29,1.090
C13-H30,1.071

angle,value (degrees)
N2-C1-O14,115.4
C1-N2-C3,104.1
N2-C3-N4,119.2
N2-C3-C13,108.9
N4-C3-C13,131.9
C3-N4-C5,118.3
N4-C5-C6,112.3
N4-C5-C10,109.8
N4-C5-C12,106.7
C6-C5-C10,109.9
C6-C5-C12,128.2
C10-C5-C12,86.4
C5-C6-C7,106.7
C6-C7-C8,114.7

**C=CCC(=O)[C@@H](O)Br**

bond,length (Å)
C1=C2,1.332
C2-C3,1.505
C3-C4,1.506
C4=O5,1.210
C4-C6,1.522
C6-O7,1.354
C6-Br8,2.004
C1-H9,1.080
C1-H10,1.082
C2-H11,1.083
C3-H12,1.089
C3-H13,1.089
C6-H14,1.084
O7-H15,0.971

angle,value (degrees)
C1-C2-C3,123.6
C2-C3-C4,108.2
C3-C4-O5,123.9
C3-C4-C6,118.2
O5-C4-C6,117.8
C4-C6-O7,112.0
C4-C6-Br8,102.8
O7-C6-Br8,112.5

**N[P@@H]CCCl**

bond,length (Å)
N1-P2,1.705
P2-C3,1.846
C3-C4,1.514
C4-Cl5,1.793
N1-H6,1.006
N1-H7,1.009
P2-H8,1.414
C3-H9,1.093
C3-H10,1.092
C4-H11,1.086
C4-H12,1.085

angle,value (degrees)
N1-P2-C3,100.8
P2-C3-C4,117.0
C3-C4-Cl5,112.5

**c1csc([C@@H]2CS2)c1**

bond,length (Å)
C1:C2,1.365
C2:S3,1.712
S3:C4,1.723
C4-C5,1.480
C5-C6,1.487
C6-S7,1.810
C4:C8,1.367
C8:C1,1.422
S7-C5,1.812
C1-H9,1.079
C2-H10,1.076
C5-H11,1.083
C6-H12,1.080
C6-H13,1.081
C8-H14,1.079

angle,value (degrees)
C2-C1-C8,112.6
C1-C2-S3,111.5
C2-S3-C4,92.2
S3-C4-C5,119.4
S3-C4-C8,111.0
C5-C4-C8,129.5
C4-C5-C6,119.9
C4-C5-S7,118.4
C6-C5-S7,65.7
C5-C6-S7,65.8
C6-S7-C5,48.5
C4-C8-C1,112.7

**COC(=O)c1nncs1**

bond,length (Å)
C1-O2,1.435
O2-C3,1.325
C3=O4,1.207
C3-C5,1.485
C5:N6,1.302
N6:N7,1.363
N7:C8,1.305
C8:S9,1.709
S9:C5,1.718
C1-H10,1.083
C1-H11,1.086
C1-H12,1.086
C8-H13,1.078

angle,value (degrees)
C1-O2-C3,114.1
O2-C3-O4,125.6
O2-C3-C5,112.5
O4-C3-C5,121.9
C3-C5-N6,125.6
C3-C5-S9,119.6
N6-C5-S9,114.8
C5-N6-N7,112.2
N6-N7-C8,111.7
N7-C8-S9,115.3
C8-S9-C5,86.0